# Calculated enthalpies of homolysis (isolated molecules, 298.15 K, some bonds left out, from a machine-learned potential, ±0.5 kcal/mol)

## COCC(=O)Nc1cccc(C(F)(F)F)c1

bond: radicals formed, enthalpy of homolysis (kcal/mol)
C-F: COCC(=O)Nc1cccc([C](F)F)c1 + [F], 119.5
C-H: COCC(=O)Nc1cc[c]c(C(F)(F)F)c1 + [H], 114.9
C-H: COCC(=O)Nc1[c]c(C(F)(F)F)ccc1 + [H], 114.7
C-N: COCC([NH])=O + FC(F)(F)c1c[c]ccc1, 114.7
C-H: COCC(=O)Nc1[c]ccc(C(F)(F)F)c1 + [H], 113.8
C-H: COCC(=O)Nc1c[c]cc(C(F)(F)F)c1 + [H], 113.2
C-C: COCC(=O)Nc1c[c]ccc1 + F[C](F)F, 110.5
N-H: COCC(=O)[N]c1cccc(C(F)(F)F)c1 + [H], 101.5
C-H: [CH2]OCC(=O)Nc1cccc(C(F)(F)F)c1 + [H], 97.5
C-H: CO[CH]C(=O)Nc1cccc(C(F)(F)F)c1 + [H], 88.7
C-N: COC[C]=O + [NH]c1cccc(C(F)(F)F)c1, 87.5
C-C: [CH2]OC + O=[C]Nc1cccc(C(F)(F)F)c1, 86.2
C-O: [CH3] + [O]CC(=O)Nc1cccc(C(F)(F)F)c1, 84.3
C-O: C[O] + [CH2]C(=O)Nc1cccc(C(F)(F)F)c1, 83.2

## CS(=O)(=O)CC(=S)Br

C-H: [CH2]S(=O)(=O)CC(=S)Br + [H], 104.7
C-H: CS(=O)(=O)[CH]C(=S)Br + [H], 90.3
C-C: [CH2]S(C)(=O)=O + S=[C]Br, 83.6
C-S: [CH3] + O=[S](=O)CC(=S)Br, 72.0
C-Br: CS(=O)(=O)C[C]=S + [Br], 62.6
C-S: C[S](=O)=O + [CH2]C(=S)Br, 51.8

## C#CC1CCNCS1

C-H: [C]#CC1CCNCS1 + [H], 133.5
C-C: [C]#C + [CH]1CCNCS1, 116.7
C-H: C#CC1[CH]CNCS1 + [H], 99.4
N-H: C#CC1CC[N]CS1 + [H], 95.4
C-H: C#CC1CCN[CH]S1 + [H], 90.5
C-H: C#C[C]1CCNCS1 + [H], 83.0

## CCN1CCC(C=O)CC1=O

C-H: [CH2]CN1CCC(C=O)CC1=O + [H], 102.2
C-H: CCN1C[CH]C(C=O)CC1=O + [H], 100.0
C-H: C[CH]N1CCC(C=O)CC1=O + [H], 94.3
C-H: CCN1CCC(C=O)[CH]C1=O + [H], 94.0
C-N: [CH2]C + O=CC1CC[N]C(=O)C1, 93.4
C-H: CCN1[CH]CC(C=O)CC1=O + [H], 90.6
C-H: CCN1CCC([C]=O)CC1=O + [H], 89.7
C-H: CCN1CC[C](C=O)CC1=O + [H], 86.8
C-C: [CH3] + [CH2]N1CCC(C=O)CC1=O, 83.5
C-C: CCN1CC[CH]CC1=O + [CH]=O, 82.0